Tautomers (computed, gas phase, 298.15 K, machine-learned potential, ±1.7 kJ/mol):

tautomer A: tautomer B, ΔH (A to B) (kJ/mol), ΔG (A to B) (kJ/mol), B at equilibrium (%)
- O=C(O)C1CC(Br)CO1: OC(O)=C1CC(Br)CO1, 102, 98, <1